**Electron affinities of radicals, calculated (gas phase, 298.15 K, machine-learned potential, ±3 kJ/mol)**

radical: anion; electron affinity (kJ/mol)
N#Cc1cc(C(=O)N(B(O)O)c2cncs2)c(Cl)c(C([NH])(F)F)c1: N#Cc1cc(C(=O)N(B(O)O)c2cncs2)c(Cl)c(C([NH-])(F)F)c1; 313
N#CC1=C[N]N=C1Cl: N#Cc1c[n-]nc1Cl; 398
N#Cc1cc(C(=O)N(B([O])O)c2cncs2)c(Cl)c(C(N)(F)F)c1: N#Cc1cc(C(=O)N(B([O-])O)c2cncs2)c(Cl)c(C(N)(F)F)c1; 450